## Geometry (computed, gas phase, Å, at the energy minimum)

20
C6H11NO2
C 0.39 -2.47 0.39
H -2.83 2.66 -0.34
C 1.06 -1.27 1.03
H 0.60 2.07 -1.05
H 0.65 -1.15 2.04
C 0.38 2.25 0.01
O -0.89 2.84 0.19
C 0.50 0.96 0.76
N 0.97 -0.08 0.21
H 2.12 -1.54 1.13
H -0.28 -1.74 -1.50
H -0.00 -3.51 -1.43
H -1.69 2.05 -1.55
C -1.90 2.12 -0.48
H 1.10 2.97 0.40
H -2.01 1.11 -0.08
H 0.17 0.97 1.80
H 1.36 -2.34 -1.51
C 0.37 -2.54 -1.11
O -0.09 -3.34 1.09

Structure: COC/C=N/CC(C)=O